Relaxed molecules, calculated positions (Å). Atoms in no particular order

H1: at (-1.324, -3.459, -2.603)
H2: at (2.751, 1.384, 0.374)
H3: at (0.515, 1.050, -0.798)
C4: at (0.436, 0.011, 1.077)
H5: at (-1.658, 0.204, 1.456)
H6: at (0.653, 0.218, 2.126)
C7: at (-1.466, -0.914, -0.355)
C8: at (-2.174, 0.002, -1.132)
C9: at (-2.570, -0.316, -2.428)
C10: at (1.958, 2.634, 1.891)
H11: at (2.009, 2.851, -0.193)
C12: at (-2.260, -1.561, -2.964)
C13: at (0.582, 1.290, 0.263)
H14: at (-1.050, -1.431, 1.678)
H15: at (-3.119, 0.406, -3.014)
O16: at (3.160, 3.199, 2.122)
C17: at (1.885, 2.031, 0.517)
O18: at (1.075, 2.643, 2.710)
C19: at (-1.562, -2.485, -2.197)
C20: at (1.427, -1.034, 0.624)
O21: at (2.145, -0.965, -0.338)
H22: at (-2.567, -1.810, -3.970)
O23: at (1.432, -2.109, 1.446)
H24: at (-2.422, 0.970, -0.717)
H25: at (-0.253, 1.947, 0.509)
C26: at (-1.171, -2.164, -0.902)
H27: at (-0.635, -2.892, -0.305)
H28: at (2.089, -2.717, 1.085)
C29: at (-1.001, -0.555, 1.031)
H30: at (3.117, 3.572, 3.012)

Bonds of each atom but hydrogen, with their lengths:
C4: H6 1.091, C13 1.523, C20 1.510, C29 1.545
C7: C8 1.394, C26 1.396, C29 1.505
C8: C7 1.394, C9 1.392, H24 1.082
C9: C8 1.392, C12 1.390, H15 1.080
C10: O16 1.348, C17 1.502, O18 1.204
C12: C9 1.390, C19 1.389, H22 1.081
C13: H3 1.090, C4 1.523, C17 1.520, H25 1.091
O16: C10 1.348, H30 0.966
C17: H2 1.090, C10 1.502, H11 1.092, C13 1.520
O18: C10 1.204
C19: H1 1.082, C12 1.389, C26 1.390
C20: C4 1.510, O21 1.202, O23 1.353
O21: C20 1.202
O23: C20 1.353, H28 0.965
C26: C7 1.396, C19 1.390, H27 1.083
C29: C4 1.545, H5 1.090, C7 1.505, H14 1.090

Double bonds: C10=O18, C20=O21
Aromatic bonds: C7:C8, C7:C26, C8:C9, C9:C12, C12:C19, C19:C26

C4 [C@@H]: H6, C29, C20 clockwise seen from C13

SMILES: O=C(O)CC[C@@H](Cc1ccccc1)C(=O)O

Atoms in the order of the SMILES: O18, C10, O16, C17, C13, C4, C29, C7, C8, C9, C12, C19, C26, C20, O21, O23


O1: at (1.361, -0.651, -1.816)
C2: at (1.270, -1.872, -1.206)
C3: at (-0.087, -2.454, -1.074)
H4: at (-0.788, 4.013, 2.175)
O5: at (-0.406, 2.186, 0.318)
H6: at (-2.730, 0.164, 0.735)
H7: at (2.725, -3.207, -0.309)
H8: at (-0.600, -2.437, -2.037)
C9: at (-1.013, -1.781, -0.067)
H10: at (4.485, -1.237, -1.059)
H11: at (2.910, 0.654, -2.244)
O12: at (-1.894, -2.405, 0.499)
C13: at (2.677, -0.295, -1.799)
H14: at (-1.603, -0.090, 2.047)
C15: at (-1.796, 3.850, 1.804)
C16: at (-1.303, 1.727, 0.980)
O17: at (-2.093, 2.447, 1.779)
H18: at (-0.006, -3.495, -0.768)
H19: at (-0.116, 0.056, -0.371)
C20: at (-1.682, 0.271, 1.020)
H21: at (-1.883, 4.269, 0.806)
C22: at (2.501, -2.284, -0.814)
H23: at (-2.527, 4.288, 2.472)
C24: at (3.420, -1.255, -1.204)
N25: at (-0.821, -0.460, 0.134)

Bonds of each atom but hydrogen, with their lengths:
O1: C2 1.368, C13 1.363
C2: O1 1.368, C3 1.482, C22 1.356
C3: C2 1.482, H8 1.091, C9 1.525, H18 1.088
O5: C16 1.206
C9: C3 1.525, O12 1.219, N25 1.350
O12: C9 1.219
C13: O1 1.363, H11 1.074, C24 1.352
C15: H4 1.086, O17 1.434, H21 1.086, H23 1.083
C16: O5 1.206, O17 1.335, C20 1.505
O17: C15 1.434, C16 1.335
C20: H6 1.091, H14 1.091, C16 1.505, N25 1.436
C22: C2 1.356, H7 1.076, C24 1.434
C24: H10 1.075, C13 1.352, C22 1.434
N25: C9 1.350, H19 1.009, C20 1.436

Double bonds: O5=C16, C9=O12
Aromatic bonds: O1:C2, O1:C13, C2:C22, C13:C24, C22:C24

SMILES: COC(=O)CNC(=O)Cc1ccco1

Atoms in the order of the SMILES: C15, O17, C16, O5, C20, N25, C9, O12, C3, C2, C22, C24, C13, O1